A relaxed molecule: calculated positions (pm); atoms in the order of the SMILES, hydrogens last

{"atoms": ["C", "C", "O", "C", "C", "N", "C", "O", "C", "Si", "H", "H", "H", "H", "H", "H", "H", "H", "H", "H", "H"],
 "positions": [[43.4, 156.5, 312.4], [82.5, 81.6, 187.9], [197.1, 49.2, 165.4], [-28.6, 48.5, 90.4], [21.1, -32.3, -27.1], [114.1, 39.4, -114.1], [37.3, 29.2, -227.0], [54.1, 62.7, -341.2], [-74.3, -43.6, -149.6], [-111.3, -216.4, -211.3], [-9.2, 248.2, 285.9], [131.8, 179.8, 371.0], [-25.2, 95.9, 371.5], [-107.8, -4.9, 143.6], [-72.3, 142.5, 55.4], [61.5, -127.9, 6.9], [211.2, 62.0, -100.7], [-164.9, 16.4, -140.8], [-195.4, -286.6, -112.2], [-181.8, -211.2, -340.4], [16.4, -289.0, -225.6]]}

Bonds of each atom but hydrogen, with their lengths:
C1: C2 150.5, H11 109.0, H12 108.6, H13 109.0
C2: C1 150.5, O3 121.2, C4 151.5
O3: C2 121.2
C4: C2 151.5, C5 151.0, H14 109.3, H15 109.4
C5: C4 151.0, N6 146.1, C9 155.7, H16 109.2
N6: C5 146.1, C7 136.9, H17 100.6
C7: N6 136.9, O8 120.2, C9 154.1
O8: C7 120.2
C9: C5 155.7, C7 154.1, Si10 187.2, H18 109.0
Si10: C9 187.2, H19 147.7, H20 147.2, H21 147.6

Double bonds: C2=O3, C7=O8

SMILES: CC(=O)C[C@@H]1NC(=O)[C@H]1[SiH3]